**Conformers (computed, isolated molecules, atoms numbered as in the SMILES, hydrogens last, machine-learned potential, ±0.4 kJ/mol)**

O=C(C[SiH3])OC(=O)CCc1ccccc1:

conformer	shape	relative energy (kJ/mol)
1	O1-C2-C3-Si4 -103°; O1-C2-O5-C6 -118°; C2-O5-C6-O7 8°; O5-C6-C8-C9 132°; C6-C8-C9-C10 -62°	0.00
2	O1-C2-C3-Si4 -94°; O1-C2-O5-C6 -20°; C2-O5-C6-O7 -30°; O5-C6-C8-C9 -98°; C6-C8-C9-C10 66°	4.49
3	O1-C2-C3-Si4 -104°; O1-C2-O5-C6 17°; C2-O5-C6-O7 -142°; O5-C6-C8-C9 117°; C6-C8-C9-C10 -67°	4.78
4	O1-C2-C3-Si4 90°; O1-C2-O5-C6 -151°; C2-O5-C6-O7 -2°; O5-C6-C8-C9 -57°; C6-C8-C9-C10 -54°	5.03
5	O1-C2-C3-Si4 92°; O1-C2-O5-C6 10°; C2-O5-C6-O7 -141°; O5-C6-C8-C9 145°; C6-C8-C9-C10 -69°	8.18

NC[N@]1C[C@H]1c1ccc([N+](=O)[O-])cc1:

conformer	shape	relative energy (kJ/mol)
1	H15-N1-C2-N3 56°; N1-C2-N3-C4 156°; C4-C5-C6-C7 54°; C8-C9-N10-O11 180°	0.00
2	H15-N1-C2-N3 -56°; N1-C2-N3-C4 -90°; C4-C5-C6-C7 -127°; C8-C9-N10-O11 1°	0.49
3	H15-N1-C2-N3 176°; N1-C2-N3-C4 -84°; C4-C5-C6-C7 52°; C8-C9-N10-O11 0°	7.03
4	H15-N1-C2-N3 69°; N1-C2-N3-C4 153°; C4-C5-C6-C7 -56°; C8-C9-N10-O11 0°	12.87